Relaxed molecules, computed positions (Å). Atoms in the order of the SMILES, hydrogens last

NC(=O)/C=C\C=N\CC(=O)O:

atom  x (Å)   y (Å)   z (Å)
N1    -1.772  2.035   3.132
C2    -1.060  1.581   2.067
O3    0.067   1.977   1.826
C4    -1.794  0.584   1.240
C5    -1.286  -0.083  0.192
C6    0.071   0.022   -0.330
N7    0.387   -0.691  -1.343
C8    1.744   -0.582  -1.841
C9    2.250   -1.931  -2.328
O10   3.403   -2.137  -2.581
O11   1.299   -2.861  -2.483
H12   -2.670  1.662   3.368
H13   -1.326  2.680   3.758
H14   -2.823  0.389   1.516
H15   -1.921  -0.784  -0.337
H16   0.766   0.698   0.159
H17   1.748   0.076   -2.713
H18   2.453   -0.184  -1.114
H19   0.467   -2.454  -2.188

CC(=O)OC[C@@](N)(C#N)P(C)C:

atom  x (Å)   y (Å)   z (Å)
C1    1.205   2.390   -2.417
C2    1.365   1.709   -1.095
O3    1.406   2.251   -0.023
O4    1.461   0.366   -1.262
C5    1.511   -0.431  -0.080
C6    0.159   -1.142  0.100
N7    -0.240  -1.939  -1.057
C8    0.285   -2.020  1.263
N9    0.391   -2.674  2.213
P10   -1.238  0.104   0.368
C11   -2.566  -1.051  0.870
C12   -0.783  0.793   2.004
H13   1.967   2.047   -3.111
H14   1.266   3.463   -2.279
H15   0.231   2.126   -2.828
H16   1.763   0.185   0.779
H17   2.289   -1.175  -0.244
H18   -0.215  -1.343  -1.876
H19   0.415   -2.697  -1.210
H20   -3.450  -0.460  1.108
H21   -2.289  -1.645  1.741
H22   -2.800  -1.711  0.039
H23   -1.635  1.372   2.359
H24   -0.562  0.013   2.733
H25   0.064   1.469   1.902

NC(=O)/C=C(/O)CC=O:

atom  x (Å)   y (Å)   z (Å)
N1    0.942   -2.770  1.081
C2    0.510   -1.481  0.974
O3    0.495   -0.743  1.951
C4    0.074   -1.110  -0.379
C5    -0.359  0.112   -0.737
O6    -0.778  0.294   -2.005
C7    -0.466  1.282   0.200
C8    -0.330  2.645   -0.408
O9    -0.386  2.897   -1.595
H10   1.325   -3.059  1.962
H11   1.070   -3.351  0.276
H12   0.088   -1.866  -1.152
H13   -0.777  1.248   -2.189
H14   -1.451  1.271   0.683
H15   0.235   1.166   1.024
H16   -0.194  3.462   0.315

C=C[C@@H](N/C=C/C(C)(C)C)S(C)(=O)=O:

atom  x (Å)   y (Å)   z (Å)
C1    0.406   -3.316  2.665
C2    0.789   -2.059  2.861
C3    0.373   -0.916  1.977
N4    -0.623  -1.258  1.017
C5    -0.706  -0.668  -0.243
C6    0.219   0.067   -0.870
C7    0.098   0.622   -2.268
C8    0.266   2.143   -2.202
C9    1.221   0.038   -3.129
C10   -1.244  0.298   -2.913
S11   -0.224  0.405   3.090
C12   -0.409  1.817   2.045
O13   0.811   0.687   4.043
O14   -1.532  0.011   3.538
H15   -0.234  -3.589  1.839
H16   0.742   -4.099  3.329
H17   1.435   -1.793  3.687
H18   1.250   -0.497  1.482
H19   -1.508  -1.502  1.434
H20   -1.639  -0.900  -0.738
H21   1.160   0.296   -0.377
H22   0.250   2.576   -3.204
H23   -0.536  2.598   -1.619
H24   1.217   2.409   -1.738
H25   1.202   0.472   -4.130
H26   1.116   -1.043  -3.218
H27   2.197   0.247   -2.687
H28   -2.074  0.714   -2.338
H29   -1.283  0.728   -3.915
H30   -1.393  -0.778  -3.005
H31   -1.096  1.584   1.238
H32   0.564   2.108   1.661
H33   -0.814  2.595   2.690

CS/C=C/C=C/C=C\Cc1ccccc1:

atom  x (Å)   y (Å)   z (Å)
C1    -2.479  4.494   4.843
S2    -2.960  3.340   3.546
C3    -1.385  2.892   2.951
C4    -1.143  1.738   2.301
C5    0.142   1.413   1.730
C6    0.399   0.265   1.070
C7    1.699   -0.048  0.515
C8    2.029   -1.154  -0.174
C9    1.113   -2.287  -0.532
C10   0.778   -2.294  -2.008
C11   1.047   -3.406  -2.802
C12   0.732   -3.405  -4.159
C13   0.139   -2.288  -4.734
C14   -0.133  -1.171  -3.948
C15   0.190   -1.174  -2.597
H16   -1.921  3.989   5.627
H17   -3.400  4.896   5.259
H18   -1.893  5.311   4.429
H19   -0.599  3.628   3.078
H20   -1.940  1.011   2.192
H21   0.939   2.141   1.852
H22   -0.406  -0.450  0.947
H23   2.472   0.696   0.677
H24   3.042   -1.236  -0.548
H25   0.191   -2.235  0.047
H26   1.593   -3.233  -0.277
H27   1.505   -4.280  -2.356
H28   0.951   -4.274  -4.762
H29   -0.107  -2.285  -5.786
H30   -0.592  -0.298  -4.389
H31   -0.007  -0.297  -1.992

CC(=O)NC[C@@](N)(O)Br:

atom  x (Å)   y (Å)   z (Å)
C1    2.816   -0.445  0.638
C2    1.536   -0.312  -0.135
O3    1.247   -1.095  -1.038
N4    0.725   0.707   0.213
C5    -0.550  0.938   -0.424
C6    -1.624  -0.129  -0.213
N7    -2.892  0.351   -0.558
O8    -1.403  -1.301  -0.830
Br9   -1.583  -0.461  1.900
H10   3.642   -0.484  -0.067
H11   2.973   0.369   1.341
H12   2.791   -1.390  1.178
H13   0.894   1.162   1.092
H14   -0.408  1.003   -1.504
H15   -0.938  1.887   -0.067
H16   -3.247  1.018   0.110
H17   -3.541  -0.417  -0.656
H18   -0.439  -1.400  -0.980